## Conformers, computed (gas phase, atoms numbered as in the SMILES, hydrogens last, machine-learned potential, ±0.4 kJ/mol)

### C[C@H]1CC[C@@H](Br)C1=O

| conformer | shape | relative energy (kJ/mol) |
| --- | --- | --- |
| 1 | differs in other angles | 0.0 |
| 2 | differs in other angles | 7.6 |

### C=Cc1cnc(OCc2nnn[nH]2)c(/C=N/O)c1

| conformer | shape | relative energy (kJ/mol) |
| --- | --- | --- |
| 1 | C1-C2-C3-C4 178°; N5-C6-O7-C8 -10°; C6-O7-C8-C9 82°; O7-C8-C9-N10 113°; C6-C14-C15-N16 -180°; hydrogen bond N13-H···N5 2.20 Å | 0.0 |
| 2 | C1-C2-C3-C4 174°; N5-C6-O7-C8 8°; C6-O7-C8-C9 -82°; O7-C8-C9-N10 -112°; C6-C14-C15-N16 -179°; hydrogen bond N13-H···N5 2.23 Å | 0.1 |
| 3 | C1-C2-C3-C4 22°; N5-C6-O7-C8 10°; C6-O7-C8-C9 -83°; O7-C8-C9-N10 -112°; C6-C14-C15-N16 178°; hydrogen bond N13-H···N5 2.22 Å | 2.9 |
| 4 | C1-C2-C3-C4 -177°; N5-C6-O7-C8 -12°; C6-O7-C8-C9 -164°; O7-C8-C9-N10 -175°; C6-C14-C15-N16 -4°; hydrogen bond N13-H···N16 2.15 Å | 3.3 |

### O=C(N[C@H](Cl)Cc1ccccc1)c1ccccc1

| conformer | shape | relative energy (kJ/mol) |
| --- | --- | --- |
| 1 | O1-C2-N3-C4 -7°; C2-N3-C4-Cl5 -86°; N3-C4-C6-C7 49°; C4-C6-C7-C8 -90°; O1-C2-C13-C14 -164° | 0.0 |
| 2 | O1-C2-N3-C4 -3°; C2-N3-C4-Cl5 -89°; N3-C4-C6-C7 -59°; C4-C6-C7-C8 -71°; O1-C2-C13-C14 -152° | 4.6 |
| 3 | O1-C2-N3-C4 8°; C2-N3-C4-Cl5 -151°; N3-C4-C6-C7 52°; C4-C6-C7-C8 -87°; O1-C2-C13-C14 160° | 5.7 |
| 4 | O1-C2-N3-C4 10°; C2-N3-C4-Cl5 -154°; N3-C4-C6-C7 51°; C4-C6-C7-C8 -89°; O1-C2-C13-C14 -157° | 6.6 |
| 5 | O1-C2-N3-C4 1°; C2-N3-C4-Cl5 -112°; N3-C4-C6-C7 -55°; C4-C6-C7-C8 -54°; O1-C2-C13-C14 -25° | 6.9 |

### c1cnnc(COC2CCCCCC2)c1

| conformer | shape | relative energy (kJ/mol) |
| --- | --- | --- |
| 1 | N4-C5-C6-O7 -141°; C5-C6-O7-C8 73°; C6-O7-C8-C9 83° | 0.0 |
| 2 | N4-C5-C6-O7 177°; C5-C6-O7-C8 -176°; C6-O7-C8-C9 82° | 0.1 |
| 3 | N4-C5-C6-O7 147°; C5-C6-O7-C8 -98°; C6-O7-C8-C9 -170° | 1.6 |
| 4 | N4-C5-C6-O7 -142°; C5-C6-O7-C8 74°; C6-O7-C8-C9 -152° | 1.9 |
| 5 | N4-C5-C6-O7 -176°; C5-C6-O7-C8 -171°; C6-O7-C8-C9 169° | 2.2 |